# Electron affinities of radicals (calculated, isolated molecules, 298.15 K, machine-learned potential, ±0.5 kcal/mol)

radical	anion	electron affinity (kcal/mol)
CC(C)(C)C[CH]C=O	CC(C)(C)C[CH-]C=O	42.4
CC(C)C[N]C(=O)c1cccc(Br)c1	CC(C)C[N-]C(=O)c1cccc(Br)c1	73.1
[CH2]C(=O)Oc1cnc(OC)cn1	[CH2-]C(=O)Oc1cnc(OC)cn1	54.4
[CH2]C(=O)OCc1cccc(C#N)c1	[CH2-]C(=O)OCc1cccc(C#N)c1	51.6
[C]#CCN(C(=O)O)c1ccc(C(F)(F)F)cc1	[C-]#CCN(C(=O)O)c1ccc(C(F)(F)F)cc1	90.6
C#CCN(C([O])=O)c1ccc(C(F)(F)F)cc1	C#CCN(C(=O)[O-])c1ccc(C(F)(F)F)cc1	95.9
[N-]=[N+]=NC(=O)[CH]C(=O)NCCN	[N-]=[N+]=NC(=O)[CH-]C(=O)NCCN	75.9
[N-]=[N+]=NC(=O)CC(=O)[N]CCN	[N-]=[N+]=NC(=O)CC(=O)[N-]CCN	75.0
COC(=O)[CH]OCC1CC1	COC(=O)[CH-]OCC1CC1	31.3